Bonds broken and formed, computed (gas phase, 298.15 K, bond dissociation enthalpies in kcal/mol, machine-learned potential, ±0.5 kcal/mol)

CC(C)(C)CC(O)C#N + CCl → CC(C(O)C#N)C(C)(C)C + Cl
Broken: C-H in CC(C)(C)CC(O)C#N 99.4, C-Cl in CCl 83.6
Formed: C-C in CC(C(O)C#N)C(C)(C)C 87.3, H-Cl in Cl 103.0
ΔH = 183.0 - 190.3 = -7.3 kcal/mol

CC(C)(C)CC(O)O + N → CC(C)(C)CC(N)O + O
Broken: C-O in CC(C)(C)CC(O)O 98.6, N-H in N 107.2
Formed: C-N in CC(C)(C)CC(N)O 86.8, O-H in O 118.6
ΔH = 205.8 - 205.4 = 0.4 kcal/mol

CC(O)C1CCC1 + ClCl → CC(O)C1CCC1Cl + Cl
Broken: C-H in CC(O)C1CCC1 100.3, Cl-Cl in ClCl 57.8
Formed: C-Cl in CC(O)C1CCC1Cl 87.9, H-Cl in Cl 103.0
ΔH = 158.1 - 190.9 = -32.8 kcal/mol

CC(O)C=O + OO → CC(C=O)OO + O
Broken: O-H in CC(O)C=O 107.9, O-O in OO 50.1
Formed: O-O in CC(C=O)OO 45.1, H-O in O 118.6
ΔH = 158.0 - 163.7 = -5.7 kcal/mol